Computed positions (Å), relaxed positions (Å), forces (kcal/mol/Å, ±0.2) and work on the way back, half of force times distance (kcal/mol), distorted molecules. Atoms in the order of the SMILES, hydrogens last

# C=CCC(=O)CC(=O)S(C)(=O)=O

22
positions, relaxed positions, forces, work
C 1.487 2.753 -1.393 1.487 2.753 -1.393 -3.1 12.9 -16.0 0.0
C 1.519 1.424 -1.333 1.519 1.424 -1.333 -43.5 44.3 -18.4 0.0
C 1.929 0.850 -0.109 2.169 0.657 -0.216 149.0 -142.9 -65.9 35.2
C 1.169 -0.225 0.497 1.169 -0.225 0.497 -56.5 6.5 32.0 0.0
O 1.229 -1.433 0.484 1.229 -1.433 0.484 16.3 12.6 -10.0 0.0
C 0.058 0.487 1.261 0.058 0.487 1.261 -20.3 -12.6 13.9 0.0
C -1.064 -0.484 1.479 -1.064 -0.484 1.479 -1.6 4.7 3.4 0.0
O -1.364 -1.026 2.501 -1.364 -1.026 2.501 -0.4 -2.5 0.2 0.0
S -2.034 -0.868 -0.049 -2.034 -0.868 -0.049 -0.7 -0.5 1.5 0.0
C -2.057 -2.628 -0.025 -2.057 -2.628 -0.025 -0.5 0.2 0.3 0.0
O -1.261 -0.414 -1.172 -1.261 -0.414 -1.172 0.7 0.5 -1.0 0.0
O -3.360 -0.367 0.163 -3.360 -0.367 0.163 0.8 -0.3 -0.5 0.0
H 1.947 3.363 -0.626 1.947 3.363 -0.626 -4.4 -0.5 1.8 0.0
H 1.008 3.264 -2.215 1.008 3.264 -2.215 6.8 1.7 -4.0 0.0
H 1.043 0.833 -2.105 1.043 0.833 -2.105 2.6 -3.4 4.0 0.0
H 2.597 1.357 0.505 2.597 1.357 0.505 5.2 35.3 33.9 0.0
H 2.957 0.005 -0.590 2.957 0.005 -0.590 -50.4 44.5 25.4 0.0
H 0.438 0.809 2.231 0.438 0.809 2.231 0.0 0.2 0.3 0.0
H -0.280 1.354 0.694 -0.280 1.354 0.694 -0.2 -0.5 -0.4 0.0
H -1.031 -2.980 -0.089 -1.031 -2.980 -0.089 0.1 -0.1 -0.1 0.0
H -2.538 -2.953 0.893 -2.538 -2.953 0.893 0.1 0.1 -0.3 0.0
H -2.633 -2.928 -0.897 -2.633 -2.928 -0.897 0.0 -0.3 -0.2 0.0

Sum of the work: 35.2 kcal/mol. Energy above the relaxed shape: 45.0 kcal/mol

# [N-]=[N+]=N/C=C/B(O)O

12
positions, relaxed positions, forces, work
N 3.733 0.477 1.887 3.733 0.477 1.887 -118.1 -14.2 -125.1 0.0
N 2.899 0.375 0.968 2.975 0.384 1.052 265.9 32.7 300.4 22.9
N 2.262 0.296 0.041 2.262 0.296 0.041 -129.8 -16.2 -160.0 0.0
C 0.888 0.121 0.295 0.888 0.121 0.295 -21.8 -2.8 -18.0 0.0
C 0.005 -0.003 -0.704 0.005 -0.003 -0.704 3.0 0.4 1.4 0.0
B -1.503 -0.194 -0.401 -1.503 -0.194 -0.401 -5.6 -0.7 0.2 0.0
O -1.918 -0.227 0.896 -1.918 -0.227 0.896 0.9 0.2 -1.2 0.0
O -2.452 -0.333 -1.378 -2.452 -0.333 -1.378 2.1 0.3 1.1 0.0
H 0.578 0.090 1.333 0.578 0.090 1.333 3.5 0.5 1.0 0.0
H 0.391 0.036 -1.717 0.391 0.036 -1.717 -0.1 0.0 0.4 0.0
H -2.868 -0.346 0.962 -2.868 -0.346 0.962 0.4 0.0 0.1 0.0
H -2.091 -0.303 -2.264 -2.091 -0.303 -2.264 -0.4 0.0 -0.4 0.0

Sum of the work: 22.9 kcal/mol. Energy above the relaxed shape: 22.7 kcal/mol

# COC[C@@H]1C=C1CF

17
positions, relaxed positions, forces, work
C 0.622 1.199 -2.346 0.824 1.234 -2.358 160.7 -426.4 75.4 8.3
O 0.048 0.514 -1.300 0.030 0.483 -1.470 -10.4 -172.9 -294.1 27.8
C -0.260 1.073 -0.279 -0.057 1.106 -0.203 36.5 189.9 198.7 14.4
C -1.139 0.393 0.680 -0.961 0.287 0.673 108.4 -57.5 63.2 12.5
C -0.416 0.062 2.245 -0.630 0.053 2.124 -27.8 -44.4 -169.9 13.5
C -0.347 -0.879 1.303 -0.435 -0.954 1.336 -59.6 113.7 51.6 -0.8
C -0.155 -2.225 1.018 -0.032 -2.337 1.067 135.8 -52.9 -12.6 11.0
F 0.370 -2.960 2.246 0.370 -2.974 2.226 -37.3 27.8 -60.7 0.4
H 0.818 0.715 -3.375 0.834 0.710 -3.310 -20.0 -5.0 51.2 1.5
H 1.810 1.412 -1.858 1.849 1.330 -1.988 -41.7 -25.4 -31.3 2.3
H 0.623 2.015 -2.494 0.411 2.237 -2.505 -70.3 452.7 -62.0 58.0
H 0.822 1.122 0.181 0.938 1.178 0.253 -33.2 26.5 27.5 -0.2
H -0.533 2.154 -0.562 -0.452 2.124 -0.321 -8.0 -18.5 28.7 3.4
H -2.135 0.303 0.433 -2.005 0.302 0.367 -49.8 -9.0 3.7 -3.4
H -0.727 0.535 3.062 -0.615 0.477 3.110 -8.9 30.3 80.1 0.5
H 0.792 -2.257 0.225 0.796 -2.358 0.359 -50.4 -6.6 45.6 3.3
H -0.953 -2.668 0.488 -0.866 -2.897 0.642 -24.2 -22.5 4.9 1.9

Sum of the work: 154.5 kcal/mol. Energy above the relaxed shape: 162.8 kcal/mol

# C=Cc1ccc(Cc2ccccc2)cc1

29
positions, relaxed positions, forces, work
C -2.862 -0.771 4.065 -2.869 -0.791 4.089 -1.5 -42.2 31.1 0.8
C -2.198 -1.662 3.281 -2.229 -1.649 3.286 -36.3 46.3 37.5 1.0
C -1.641 -1.309 2.040 -1.638 -1.349 1.977 39.7 -22.2 -87.9 3.3
C -1.690 -0.058 1.376 -1.722 -0.088 1.372 -10.8 -6.5 14.6 0.2
C -1.067 0.137 0.142 -1.150 0.144 0.133 -29.0 -1.6 21.7 1.1
C -0.440 -0.905 -0.533 -0.478 -0.872 -0.554 -5.2 58.0 -24.7 1.3
C 0.118 -0.592 -1.916 0.133 -0.603 -1.907 -2.4 10.0 8.1 0.0
C 1.110 0.575 -1.855 1.118 0.541 -1.884 19.7 -29.4 9.8 0.4
C 2.287 0.495 -1.032 2.260 0.467 -1.085 -70.8 -66.5 -13.5 2.2
C 3.137 1.505 -1.026 3.166 1.518 -1.044 4.4 55.8 -20.0 0.6
C 2.890 2.679 -1.759 2.941 2.665 -1.801 31.6 23.3 -13.1 0.9
C 1.813 2.785 -2.608 1.805 2.751 -2.596 5.3 -61.2 42.2 1.3
C 0.947 1.687 -2.637 0.901 1.692 -2.636 -45.4 9.9 -16.0 1.1
C -0.361 -2.109 0.065 -0.389 -2.124 0.045 -20.0 -12.6 26.7 0.1
C -1.004 -2.348 1.281 -0.962 -2.358 1.292 10.6 3.3 32.6 0.4
H -3.256 -1.149 5.056 -3.272 -1.121 5.034 8.8 16.6 -30.2 0.5
H -3.017 0.264 3.813 -3.005 0.249 3.832 1.4 1.1 -0.6 0.0
H -2.109 -2.673 3.581 -2.125 -2.678 3.611 2.4 -17.7 8.1 0.1
H -2.334 0.694 1.848 -2.240 0.718 1.873 14.5 2.2 -9.9 0.6
H -1.210 1.077 -0.349 -1.219 1.129 -0.311 3.3 10.1 -3.8 0.2
H -0.674 -0.346 -2.673 -0.656 -0.376 -2.626 11.9 -6.3 19.4 0.7
H 0.579 -1.522 -2.212 0.629 -1.510 -2.258 11.0 -2.2 -13.4 0.6
H 2.450 -0.432 -0.448 2.430 -0.417 -0.484 -0.8 16.9 -7.9 0.3
H 3.991 1.429 -0.462 4.046 1.445 -0.421 44.6 0.9 28.6 1.8
H 3.647 3.490 -1.772 3.644 3.485 -1.768 -13.9 -14.1 6.7 0.1
H 1.582 3.605 -3.166 1.621 3.638 -3.185 -5.8 49.6 -31.2 1.0
H -0.003 1.756 -3.223 0.017 1.762 -3.258 22.7 -1.6 6.8 0.1
H 0.163 -2.852 -0.443 0.127 -2.925 -0.467 14.9 -34.0 -12.8 1.1
H -0.886 -3.340 1.759 -0.884 -3.339 1.742 -5.0 14.2 -9.1 0.1

Sum of the work: 21.8 kcal/mol. Energy above the relaxed shape: 21.4 kcal/mol